Calculated conformers of N#C[C@@H]1CC[C@@H]([C@@H](N)/C=N\c2nnc[nH]2)c2cnncc21 (gas phase, atoms numbered as in the SMILES, hydrogens last, ±0.4 kJ/mol)

| conformer | shape | energy above the lowest (kJ/mol) |
| --- | --- | --- |
| 1 | C5-C6-C7-N8 72°; C6-C7-N8-H29 73°; C6-C7-C9-N10 84°; C9-N10-C11-N12 -14° | 0.00 |
| 2 | C5-C6-C7-N8 175°; C6-C7-N8-H29 -67°; C6-C7-C9-N10 112°; C9-N10-C11-N12 -14° | 3.15 |
| 3 | C5-C6-C7-N8 -51°; C6-C7-N8-H29 79°; C6-C7-C9-N10 152°; C9-N10-C11-N12 28°; hydrogen bond N8-H···N12 2.30 Å | 3.71 |
| 4 | C5-C6-C7-N8 -178°; C6-C7-N8-H29 78°; C6-C7-C9-N10 150°; C9-N10-C11-N12 26° | 4.82 |
| 5 | C5-C6-C7-N8 80°; C6-C7-N8-H29 49°; C6-C7-C9-N10 73°; C9-N10-C11-N12 -4° | 5.08 |